**Acidities, calculated (isolated molecules, 298.15 K, ±0.6 kcal/mol)**

C#CCCc1cccc(C#N)c1:

ion formed: atom; deprotonation enthalpy (kcal/mol)
[C-]#CCCc1cccc(C#N)c1: C; 370.2

C#CCCc1cccc(C=O)c1:

[C-]#CCCc1cccc(C=O)c1: C; 371.9

C#CCCc1cccc(OC(C)=O)c1:

C#CCCc1cccc(OC([CH2-])=O)c1: C; 360.3
[C-]#CCCc1cccc(OC(C)=O)c1: C; 369.7

C#Cc1cccc(CCBr)c1:

[C-]#Cc1cccc(CCBr)c1: C; 367.4

C#Cc1cccc(CCC(C)(C)C)c1:

[C-]#Cc1cccc(CCC(C)(C)C)c1: C; 371.3

C#Cc1cccc(CCC(C)C)c1:

[C-]#Cc1cccc(CCC(C)C)c1: C; 370.9

C#Cc1cccc(CCC(N)=O)c1:

C#Cc1cccc(CCC([NH-])=O)c1: N; 355.2
[C-]#Cc1cccc(CCC(N)=O)c1: C; 366.1
C#Cc1cccc(C[CH-]C(N)=O)c1: C; 367.0

C#Cc1cccc(CCC2CC2)c1:

[C-]#Cc1cccc(CCC2CC2)c1: C; 371.1

C#Cc1cccc(CCC=O)c1:

C#Cc1cccc(C[CH-]C=O)c1: C; 355.5
[C-]#Cc1cccc(CCC=O)c1: C; 368.6

C#Cc1cccc(CCCN)c1:

[C-]#Cc1cccc(CCCN)c1: C; 370.5
C#Cc1cccc(CCC[NH-])c1: N; 388.3

C#Cc1cccc(CCN)c1:

[C-]#Cc1cccc(CCN)c1: C; 369.7
C#Cc1cccc(CC[NH-])c1: N; 388.9

C#Cc1cccc(CCS(C)(=O)=O)c1:

C#Cc1cccc(C[CH-]S(C)(=O)=O)c1: C; 362.6
[C-]#Cc1cccc(CCS(C)(=O)=O)c1: C; 363.8
C#Cc1cccc(CCS([CH2-])(=O)=O)c1: C; 363.8